Computed acidities (isolated molecules, 298.15 K, from a machine-learned potential, ±0.5 kcal/mol)

COC(=O)C1CC(N)CCN(C)C1:

ion formed: atom | deprotonation enthalpy (kcal/mol)
COC(=O)[C-]1CC(N)CCN(C)C1: C | 363.1
COC(=O)C1CC([NH-])CCN(C)C1: N | 388.9

CCC(=O)C=C(O)C(F)(F)F:

CCC(=O)C=C([O-])C(F)(F)F: O | 329.6

C#CC(C)CCN(C)C:

[C-]#CC(C)CCN(C)C: C | 377.9

CSc1nc2ccc(F)cc2[nH]1:

CSc1nc2ccc(F)cc2[n-]1: N | 333.7